Enthalpies of homolysis, calculated (gas phase, 298.15 K, machine-learned potential, ±0.5 kcal/mol)

**C=CC(O)C(F)F**

| bond | radicals formed | enthalpy of homolysis (kcal/mol) |
| --- | --- | --- |
| C-C | C=C[CH]O + F[CH]F | 76.0 |
| C-O | C=C[CH]C(F)F + [OH] (hydroxyl radical) | 82.4 |
| C-H | C=C[C](O)C(F)F + [H] (hydrogen atom) | 82.9 |
| C-C | [CH]=C (vinyl radical) + O[CH]C(F)F | 98.4 |
| C-H | C=CC(O)[C](F)F + [H] (hydrogen atom) | 103.4 |
| O-H | C=CC([O])C(F)F + [H] (hydrogen atom) | 109.4 |
| C-H | C=[C]C(O)C(F)F + [H] (hydrogen atom) | 111.0 |
| C-H | [CH]=CC(O)C(F)F + [H] (hydrogen atom) | 112.2 |
| C-F | C=CC(O)[CH]F + [F] (fluorine atom) | 122.5 |

**CC(CS)C[N+](=O)[O-]**

| bond | radicals formed | enthalpy of homolysis (kcal/mol) |
| --- | --- | --- |
| C-N | [CH2]C(C)CS + O=[N+][O-] | 63.2 |
| C-S | [CH2]C(C)C[N+](=O)[O-] + [SH] (sulfanyl radical) | 75.7 |
| C-C | C[CH]C[N+](=O)[O-] + [CH2]S | 82.9 |
| S-H | CC(C[S])C[N+](=O)[O-] + [H] (hydrogen atom) | 87.7 |
| C-C | [CH3] (methyl radical) + O=[N+]([O-])C[CH]CS | 89.0 |
| C-C | C[CH]CS + [CH2][N+](=O)[O-] | 89.1 |
| C-H | CC([CH]S)C[N+](=O)[O-] + [H] (hydrogen atom) | 94.4 |
| C-H | C[C](CS)C[N+](=O)[O-] + [H] (hydrogen atom) | 96.9 |
| C-H | CC([CH][N+](=O)[O-])CS + [H] (hydrogen atom) | 98.0 |
| C-H | [CH2]C(CS)C[N+](=O)[O-] + [H] (hydrogen atom) | 102.3 |

**C#Cc1coc(Cl)n1**

| bond | radicals formed | enthalpy of homolysis (kcal/mol) |
| --- | --- | --- |
| C-Cl | C#Cc1co[c]n1 + [Cl] (chlorine atom) | 99.4 |
| C-H | C#Cc1[c]oc(Cl)n1 + [H] (hydrogen atom) | 122.5 |
| C-H | [C]#Cc1coc(Cl)n1 + [H] (hydrogen atom) | 131.3 |
| C-C | [C]#C + Clc1n[c]co1 | 144.9 |

**CCC1CCC(N)C1**

| bond | radicals formed | enthalpy of homolysis (kcal/mol) |
| --- | --- | --- |
| C-N | CCC1C[CH]CC1 + [NH2] (amino radical) | 83.4 |
| C-C | [CH2]C (ethyl radical) + NC1C[CH]CC1 | 85.3 |
| C-C | [CH3] (methyl radical) + [CH2]C1CCC(N)C1 | 89.3 |
| C-H | CCC1CC[C](N)C1 + [H] (hydrogen atom) | 90.0 |
| C-H | CC[C]1CCC(N)C1 + [H] (hydrogen atom) | 95.0 |
| C-H | CCC1[CH]CC(N)C1 + [H] (hydrogen atom) | 96.8 |
| C-H | CCC1C[CH]C(N)C1 + [H] (hydrogen atom) | 96.9 |
| C-H | CCC1[CH]C(N)CC1 + [H] (hydrogen atom) | 97.3 |
| C-H | C[CH]C1CCC(N)C1 + [H] (hydrogen atom) | 98.7 |
| N-H | CCC1CCC([NH])C1 + [H] (hydrogen atom) | 100.6 |
| C-H | [CH2]CC1CCC(N)C1 + [H] (hydrogen atom) | 101.2 |